**Calculated dissociation curves (gas phase, molecules kept rigid in the shapes that they have in contact, zero with the same shapes far apart, machine-learned potential, ±0.4 kJ/mol)**

**N/C=C/F and pyridine, c1ccncc1, H···N**

{"distance_angstrom": 1.75, "energy_kj_per_mol": -13}
{"distance_angstrom": 1.95, "energy_kj_per_mol": -26}
{"distance_angstrom": 2.15, "energy_kj_per_mol": -28}
{"distance_angstrom": 2.35, "energy_kj_per_mol": -27}
{"distance_angstrom": 2.55, "energy_kj_per_mol": -24}
{"distance_angstrom": 2.85, "energy_kj_per_mol": -19}
{"distance_angstrom": 3.15, "energy_kj_per_mol": -14}
{"distance_angstrom": 3.65, "energy_kj_per_mol": -9}
{"distance_angstrom": 4.15, "energy_kj_per_mol": -6}
{"distance_angstrom": 5.15, "energy_kj_per_mol": -3}
{"distance_angstrom": 6.15, "energy_kj_per_mol": -1}
{"distance_angstrom": 8.15, "energy_kj_per_mol": -1}

**methyl formate, COC=O and hydrazine, NN, O···H**

{"distance_angstrom": 1.76, "energy_kj_per_mol": -8}
{"distance_angstrom": 1.96, "energy_kj_per_mol": -18}
{"distance_angstrom": 2.16, "energy_kj_per_mol": -21}
{"distance_angstrom": 2.36, "energy_kj_per_mol": -20}
{"distance_angstrom": 2.56, "energy_kj_per_mol": -17}
{"distance_angstrom": 2.86, "energy_kj_per_mol": -13}
{"distance_angstrom": 3.16, "energy_kj_per_mol": -10}
{"distance_angstrom": 3.66, "energy_kj_per_mol": -6}
{"distance_angstrom": 4.16, "energy_kj_per_mol": -4}
{"distance_angstrom": 5.16, "energy_kj_per_mol": -2}
{"distance_angstrom": 6.16, "energy_kj_per_mol": -1}
{"distance_angstrom": 8.16, "energy_kj_per_mol": 0}

**hydrogen bromide, Br and indole, c1ccc2[nH]ccc2c1, Br···C**

{"distance_angstrom": 3.45, "energy_kj_per_mol": -12}
{"distance_angstrom": 3.65, "energy_kj_per_mol": -18}
{"distance_angstrom": 3.85, "energy_kj_per_mol": -20}
{"distance_angstrom": 4.05, "energy_kj_per_mol": -19}
{"distance_angstrom": 4.25, "energy_kj_per_mol": -17}
{"distance_angstrom": 4.55, "energy_kj_per_mol": -14}
{"distance_angstrom": 4.85, "energy_kj_per_mol": -11}
{"distance_angstrom": 5.35, "energy_kj_per_mol": -7}
{"distance_angstrom": 5.85, "energy_kj_per_mol": -4}
{"distance_angstrom": 6.85, "energy_kj_per_mol": -2}
{"distance_angstrom": 7.85, "energy_kj_per_mol": -1}
{"distance_angstrom": 9.85, "energy_kj_per_mol": 0}

**C#CCC=C=C and chloromethane, CCl, C···Cl**

{"distance_angstrom": 3.38, "energy_kj_per_mol": -8}
{"distance_angstrom": 3.58, "energy_kj_per_mol": -13}
{"distance_angstrom": 3.78, "energy_kj_per_mol": -14}
{"distance_angstrom": 3.98, "energy_kj_per_mol": -14}
{"distance_angstrom": 4.18, "energy_kj_per_mol": -12}
{"distance_angstrom": 4.48, "energy_kj_per_mol": -10}
{"distance_angstrom": 4.78, "energy_kj_per_mol": -8}
{"distance_angstrom": 5.28, "energy_kj_per_mol": -5}
{"distance_angstrom": 5.78, "energy_kj_per_mol": -3}
{"distance_angstrom": 6.78, "energy_kj_per_mol": -1}
{"distance_angstrom": 7.78, "energy_kj_per_mol": -1}
{"distance_angstrom": 9.78, "energy_kj_per_mol": 0}

**tetrahydrofuran, C1CCOC1 and hydrogen, [H][H], O···H**

{"distance_angstrom": 2.08, "energy_kj_per_mol": -2}
{"distance_angstrom": 2.28, "energy_kj_per_mol": -5}
{"distance_angstrom": 2.48, "energy_kj_per_mol": -5}
{"distance_angstrom": 2.68, "energy_kj_per_mol": -5}
{"distance_angstrom": 2.88, "energy_kj_per_mol": -4}
{"distance_angstrom": 3.18, "energy_kj_per_mol": -3}
{"distance_angstrom": 3.48, "energy_kj_per_mol": -2}
{"distance_angstrom": 3.98, "energy_kj_per_mol": -1}
{"distance_angstrom": 4.48, "energy_kj_per_mol": -1}
{"distance_angstrom": 5.48, "energy_kj_per_mol": 0}
{"distance_angstrom": 6.48, "energy_kj_per_mol": 0}
{"distance_angstrom": 8.48, "energy_kj_per_mol": 0}

**C=CCC1CC1 and c1cnc[nH]1, C···N**

{"distance_angstrom": 2.89, "energy_kj_per_mol": -9}
{"distance_angstrom": 3.09, "energy_kj_per_mol": -17}
{"distance_angstrom": 3.29, "energy_kj_per_mol": -19}
{"distance_angstrom": 3.49, "energy_kj_per_mol": -18}
{"distance_angstrom": 3.69, "energy_kj_per_mol": -16}
{"distance_angstrom": 3.99, "energy_kj_per_mol": -12}
{"distance_angstrom": 4.29, "energy_kj_per_mol": -9}
{"distance_angstrom": 4.79, "energy_kj_per_mol": -5}
{"distance_angstrom": 5.29, "energy_kj_per_mol": -3}
{"distance_angstrom": 6.29, "energy_kj_per_mol": -1}
{"distance_angstrom": 7.29, "energy_kj_per_mol": -1}
{"distance_angstrom": 9.29, "energy_kj_per_mol": 0}